Computed tautomeric equilibria (isolated molecules, 298.15 K, machine-learned potential, ±1.7 kJ/mol)

tautomer A       tautomer B       ΔH (A to B) (kJ/mol)  ΔG (A to B) (kJ/mol)
O=C1CSC(F)=N1    Oc1csc(F)n1      16                    17
C=CC=C(O)C=CO    C=CC=C(O)CC=O    -12                   -15
CC=CC(O)=CC=O    C=CC=C(O)CC=O    58                    54
C=CCC(=O)CC=O    C=CC=C(O)CC=O    14                    18
CC=CC(=O)C=CO    C=CC=C(O)CC=O    56                    53
N#CC(=O)C(O)OCS  N#CC(O)C(=O)OCS  -69                   -68
N#CC(O)=C(O)OCS  N#CC(O)C(=O)OCS  -79                   -78
CSCNC=CC(=N)O    CSCN=CCC(N)=O    -45                   -47
CSCN=CCC(=N)O    CSCN=CCC(N)=O    -50                   -52
CSCNC=CC(N)=O    CSCN=CCC(N)=O    23                    21
CSCN=CC=C(N)O    CSCN=CCC(N)=O    -24                   -28